# Acidities of CC(C=O)C1CO1 (computed, gas phase, 298.15 K, ±0.019 eV)

{"ion_formed": "C[C-](C=O)C1CO1", "atom": "C", "deprotonation_enthalpy_ev": 15.323}